## Bond strengths of OCCC#CCCO, computed (gas phase, 298.15 K, ±0.5 kcal/mol)

bond	radicals formed	bond dissociation enthalpy (kcal/mol)
C-C	[CH2]CO + [C]#CCCO	125.2
O-H	[O]CCC#CCCO + [H] (hydrogen atom)	105.6
C-H	O[CH]CC#CCCO + [H] (hydrogen atom)	96.6
C-O	[OH] (hydroxyl radical) + [CH2]CC#CCCO	95.6
C-H	OC[CH]C#CCCO + [H] (hydrogen atom)	89.1
C-C	[CH2]O + [CH2]C#CCCO	76.2